## Heats of reaction, computed (isolated molecules, 298.15 K, ±3 kJ/mol)

reaction                                                    reaction enthalpy (kJ/mol)  ΔG (kJ/mol)
CC1CC(=O)N(Cl)C1 + ClCl -> CC1CC(=O)N(Cl)C1Cl + Cl          -133                        -130
O=CC1CCC(c2ccco2)C1 + ClCl -> O=CC1CCC(c2ccc(Cl)o2)C1 + Cl  -113                        -110
C#Cc1cnccc1Cl + ClCl -> C#Cc1c(Cl)ccnc1Cl + Cl              -121                        -119